A distorted molecule, calculated positions (Å) and forces (eV/Å, ±0.009). Atoms in the order of the SMILES, hydrogens last

CP(C)/C=C/[C@H]1C[C@@H]1c1ccc(C(F)(F)F)cc1

Energy above the relaxed shape: 0.631 eV

Positions:
C1 -1.129 -2.707 -4.005
P2 -0.142 -1.167 -4.345
C3 1.331 -2.012 -5.074
C4 0.472 -0.855 -2.661
C5 0.353 0.326 -2.077
C6 0.833 0.634 -0.751
C7 1.337 2.019 -0.382
C8 -0.021 1.630 0.134
C9 -0.191 1.309 1.542
C10 0.538 1.908 2.550
C11 0.324 1.554 3.869
C12 -0.694 0.731 4.253
C13 -0.884 0.457 5.662
F14 -2.082 -0.180 5.892
F15 -0.010 -0.427 6.147
F16 -0.823 1.491 6.461
C17 -1.529 0.155 3.232
C18 -1.303 0.439 1.908
H19 -0.620 -3.452 -3.461
H20 -2.072 -2.449 -3.473
H21 -1.456 -3.129 -4.983
H22 1.701 -2.806 -4.412
H23 2.116 -1.273 -5.168
H24 1.084 -2.419 -5.986
H25 0.886 -1.709 -2.100
H26 -0.045 1.141 -2.649
H27 1.269 -0.168 -0.186
H28 1.360 2.716 -1.232
H29 2.183 2.099 0.244
H30 -0.869 1.984 -0.404
H31 1.374 2.596 2.324
H32 0.941 2.041 4.633
H33 -2.299 -0.555 3.522
H34 -1.896 0.027 1.159

Forces:
C1 -1.754 1.118 -1.156
P2 -0.112 -0.554 0.243
C3 0.457 0.766 2.529
C4 -0.045 -1.339 -0.382
C5 0.415 0.379 -0.127
C6 -0.335 1.038 1.617
C7 -1.184 0.199 -1.969
C8 1.922 -0.777 -1.016
C9 -2.207 -0.645 0.826
C10 1.085 -0.066 -0.679
C11 0.653 1.160 1.072
C12 -0.877 -0.316 -2.458
C13 -1.462 -2.415 1.469
F14 0.182 0.850 -0.303
F15 1.020 -0.260 -0.062
F16 -0.094 1.070 0.214
C17 0.438 -0.062 1.196
C18 2.582 1.655 1.062
H19 0.798 -0.830 0.683
H20 0.687 -0.083 -0.250
H21 0.320 0.217 0.575
H22 -0.119 0.120 -0.103
H23 0.209 0.105 -0.247
H24 -0.483 -0.803 -2.110
H25 -0.063 0.388 -0.189
H26 -0.320 0.419 -0.234
H27 0.093 -0.302 0.095
H28 -0.030 -0.236 0.539
H29 0.555 -0.054 0.782
H30 -0.491 0.395 -0.175
H31 -0.725 -0.455 0.024
H32 -0.252 -0.313 -0.259
H33 0.029 0.304 -0.036
H34 -0.892 -0.674 -1.171

Bond to hydrogen, length, relaxed length, force on H away from its neighbour:
C1–H19 1.054 1.090 1.325
C1–H20 1.113 1.089 -0.721
C1–H21 1.114 1.090 -0.681
C3–H22 1.098 1.091 -0.189
C3–H23 1.082 1.089 0.245
C3–H24 1.029 1.090 2.304
C4–H25 1.102 1.090 -0.420
C5–H26 1.072 1.089 0.562
C6–H27 1.074 1.082 0.313
C7–H28 1.099 1.079 -0.567
C7–H29 1.055 1.079 0.905
C8–H30 1.065 1.083 0.611
C10–H31 1.106 1.081 -0.836
C11–H32 1.096 1.082 -0.461
C17–H33 1.087 1.079 -0.229
C18–H34 1.040 1.082 1.618